## Enthalpies of isomers, computed (isolated molecules, 298.15 K)

### C12H17N (±0.01 eV)

isomer,relative enthalpy (eV)
NC[C@@H]1CC[C@@H]1Cc1ccccc1,0.090
NC[C@@H]1CC[C@H]1Cc1ccccc1,0.000

### C12H15NO2 (±0.03 eV)

isomer,relative enthalpy (eV)
CON1C[C@@H](Cc2ccccc2)CC1=O,1.383
CO[C@@H]1CC(=O)N(Cc2ccccc2)C1,0.000

### C6H5ClN2 (±0.018 eV)

isomer,relative enthalpy (eV)
C=Cc1ccc(Cl)nn1,1.089
C=Cc1cc(Cl)ncn1,0.019
C=Cc1nccc(Cl)n1,0.000

### C13H18F3N3O4 (±0.04 eV)

isomer,relative enthalpy (eV)
CON(c1oncc1N(C)CC(=O)O)[C@@H](C)C/C=C/C(F)(F)F,1.273
CCOc1c(N(O)C(=O)[C@@]2(CC)CCCO2)n[nH]c1C(F)(F)F,0.000

### C8H14ClF (±0.02 eV)

isomer,relative enthalpy (eV)
FCCC[C@@H](Cl)C1CCC1,1.008
FC[C@H]1CC[C@H](CCl)CC1,0.000

### C4H6ClF3O2 (±0.02 eV)

isomer,relative enthalpy (eV)
CO[C@@H](Cl)COC(F)(F)F,0.334
CO[C@@](O)(CCl)C(F)(F)F,0.241
OCC[C@@H](Cl)OC(F)(F)F,0.000

### C7H16N2O2Si (±0.01 eV)

isomer,relative enthalpy (eV)
CN(/C=C\[Si](C)(C)C)C[N+](=O)[O-],0.226
CN(/C=C/[Si](C)(C)C)C[N+](=O)[O-],0.000

### C9H13NO (±0.009 eV)

isomer,relative enthalpy (eV)
N#CC/C(=C/CCO)C1CC1,0.034
N#CC/C(=C\CCO)C1CC1,0.000